Enthalpies of isomers (calculated, isolated molecules, 298.15 K)

**C14H21N3O3S (±0.3 kcal/mol)**

isomer,enthalpy above the lowest of these (kcal/mol)
CO[C@@H](C)OC[C@@H](c1c[nH]cn1)[C@]1(C#N)CO[C@H](SC)C1,0.0
CO[C@@H](C)OC[C@@H](c1c[nH]cn1)[C@]1(C#N)CO[C@@H](SC)C1,3.0
CO[C@@H](C)OC[C@@H](c1c[nH]cn1)[C@@]1(C#N)CO[C@@H](SC)C1,2.0
CO[C@@H](C)OC[C@@H](c1c[nH]cn1)[C@@]1(C#N)CO[C@H](SC)C1,1.3

**C9H10N2O2S (±0.6 kcal/mol)**

isomer,enthalpy above the lowest of these (kcal/mol)
COC(=O)[C@@](N)(C#N)Cc1cccs1,0.0
C=C[C@@H](N/C=C\[N+](=O)[O-])c1cccs1,80.9
CS[C@@H]1N[C@H]1c1ccc([N+](=O)[O-])cc1,75.6
CSCC(=N)c1ccc([N+](=O)[O-])cc1,58.1
CS(=O)(=O)/C=C/C=N/c1ccncc1,27.1

**C10H18O (±0.2 kcal/mol)**

isomer,enthalpy above the lowest of these (kcal/mol)
C=C[C@@H]1CCC[C@H](C(C)C)O1,0.0
C=C[C@@H]1CCC[C@@H](C(C)C)O1,2.2

**C6H11N3O3S (±0.2 kcal/mol)**

isomer,enthalpy above the lowest of these (kcal/mol)
CC(=O)N[C@@H]1CSCN[C@H]1[N+](=O)[O-],0.4
CC(=O)N[C@@H]1CSCN[C@@H]1[N+](=O)[O-],0.0

**C8H12O (±0.4 kcal/mol)**

isomer,enthalpy above the lowest of these (kcal/mol)
C=C(C)[C@@H]1C=C1CCO,57.6
C#CCCCCCC=O,35.2
C1=CC[C@@H]([C@@H]2CO2)CC1,25.0
CC(=O)C[C@@H]1C=CCC1,0.0
C=CCC=C=CCOC,57.0
C=C(C)C(=O)CC1CC1,21.5
COC=C=CCC1CC1,61.8
CCC=C=CCC(C)=O,26.2

**C10H17F3N2O (±0.3 kcal/mol)**

isomer,enthalpy above the lowest of these (kcal/mol)
OCC[C@@H]1NCN[C@H]2CCC[C@]12C(F)(F)F,5.8
OCC[C@@H]1NCN[C@@H]2CCC[C@@]12C(F)(F)F,4.0
OCC[C@@H]1NCN[C@H]2CCC[C@@]12C(F)(F)F,0.0
OCC[C@@H]1NCN[C@@H]2CCC[C@]12C(F)(F)F,1.8